A distorted molecule, computed forces (eV/Å, ±0.009) and positions (Å). Atoms in the order of the SMILES, hydrogens last

COC(=O)[C@H]1C=C[C@@H](c2ccc(C)cc2)C=C1

Energy above the relaxed shape: 6.436 eV

| atom | Fx (eV/Å) | Fy (eV/Å) | Fz (eV/Å) | x (Å) | y (Å) | z (Å) |
| --- | --- | --- | --- | --- | --- | --- |
| C1 | 3.486 | -6.380 | -1.607 | -3.658 | 2.395 | 2.514 |
| O2 | -0.962 | 3.008 | 1.427 | -2.214 | 2.516 | 2.439 |
| C3 | 2.855 | -4.379 | -2.007 | -1.538 | 1.453 | 2.311 |
| O4 | 0.364 | 2.395 | 1.043 | -1.972 | 0.315 | 2.040 |
| C5 | -4.465 | 1.975 | 5.557 | 0.125 | 1.739 | 2.215 |
| C6 | 2.655 | -2.756 | -1.936 | 0.827 | 0.511 | 2.540 |
| C7 | -1.322 | 4.132 | 0.204 | 1.645 | -0.134 | 1.609 |
| C8 | -2.783 | -5.655 | 2.023 | 1.862 | 0.579 | 0.219 |
| C9 | 1.736 | 5.562 | 5.673 | 1.379 | -0.522 | -0.899 |
| C10 | -10.865 | -3.075 | 0.057 | 0.205 | -0.942 | -0.638 |
| C11 | -3.009 | -1.623 | 3.770 | -0.366 | -1.821 | -1.685 |
| C12 | 0.973 | 3.092 | 0.958 | 0.336 | -2.426 | -2.685 |
| C13 | 7.003 | 1.494 | -3.581 | -0.278 | -3.369 | -3.586 |
| C14 | 2.330 | -1.498 | -2.397 | 1.609 | -1.868 | -2.771 |
| C15 | 1.454 | -1.128 | -2.774 | 2.121 | -0.970 | -1.870 |
| C16 | -0.883 | 3.763 | -4.563 | 1.185 | 1.802 | 0.159 |
| C17 | 2.588 | -1.977 | 0.292 | 0.294 | 2.402 | 0.947 |
| H18 | -1.115 | -0.280 | -0.371 | -3.843 | 2.006 | 1.534 |
| H19 | -0.381 | 0.093 | 0.022 | -3.853 | 1.628 | 3.255 |
| H20 | -2.173 | 5.485 | 1.161 | -4.093 | 3.236 | 2.677 |
| H21 | 0.043 | -1.695 | -3.025 | 0.215 | 2.504 | 3.260 |
| H22 | -0.344 | 0.565 | -0.290 | 0.761 | 0.023 | 3.518 |
| H23 | 0.474 | -1.232 | 0.269 | 2.282 | -0.920 | 1.877 |
| H24 | 4.305 | 0.738 | -0.456 | 2.818 | 0.635 | -0.046 |
| H25 | 3.771 | -0.963 | -2.898 | -0.784 | -0.569 | 0.316 |
| H26 | 1.706 | 1.897 | -0.104 | -1.387 | -2.400 | -1.499 |
| H27 | -2.128 | 0.533 | 1.637 | 0.515 | -3.547 | -4.487 |
| H28 | -0.225 | -5.269 | 2.586 | -0.294 | -4.243 | -3.171 |
| H29 | -4.650 | 1.563 | -1.886 | -1.175 | -3.179 | -3.915 |
| H30 | -0.788 | 0.269 | 0.741 | 2.308 | -2.206 | -3.584 |
| H31 | 1.637 | 0.189 | -0.788 | 3.077 | -0.552 | -1.897 |
| H32 | -0.444 | -0.300 | 1.731 | 1.390 | 2.277 | -0.880 |
| H33 | -0.837 | 1.457 | -0.470 | -0.072 | 3.357 | 0.793 |

Bond to hydrogen, length, relaxed length, force on H away from its neighbour:
C1–H18 1.070 1.087 0.634
C1–H19 1.084 1.087 0.018
C1–H20 0.961 1.084 5.982
C5–H21 1.298 1.092 -3.431
C6–H22 1.095 1.083 -0.490
C7–H23 1.047 1.083 1.283
C8–H24 0.994 1.095 4.305
C10–H25 1.424 1.084 -4.813
C11–H26 1.188 1.083 -2.406
C13–H27 1.213 1.088 -2.684
C13–H28 0.968 1.090 5.872
C13–H29 0.974 1.089 5.224
C14–H30 1.124 1.083 -1.107
C15–H31 1.044 1.083 1.595
C16–H32 1.161 1.084 -1.751
C17–H33 1.034 1.082 1.712